Torsional energies, computed (gas phase, the rest relaxed at each angle, atoms numbered as in the SMILES, hydrogens last, ±0.4 kJ/mol):

C#CC[C@@H]1CCO1:

C2-C3-C4-C5 angle (degrees)	energy (kJ/mol)
0	14.1
30	3.5
60	4.5
90	21.2
120	25.2
150	10.7
180	5.8
210	13.9
240	13.6
270	2.6
300	1.3
330	12.3

Cc1ccc(CCl)cc1:

C4-C5-C6-Cl7 angle (degrees)	energy (kJ/mol)
0	5.4
30	3.9
60	1.2
90	0.0
120	1.2
150	3.6
180	5.4
210	3.6
240	1.2
270	0.0
300	1.2
330	3.9

CC[C@@H](Cl)[Si](C)(C)C:

C2-C3-Si5-C6 angle (degrees)	energy (kJ/mol)
0	12.7
30	5.6
60	0.0
90	5.8
120	12.7
150	5.3
180	0.0
210	5.8
240	12.7
270	5.7
300	0.0
330	5.3

O=C(c1ccccc1)[C@@H]1CO1:

O1-C2-C9-C10 angle (degrees)	energy (kJ/mol)
0	4.6
30	4.8
60	4.0
90	7.7
120	15.2
150	18.0
180	13.7
210	1.9
240	0.4
270	4.1
300	5.1
330	3.9

COCCC#N:

O2-C3-C4-C5 angle (degrees)	energy (kJ/mol)
0	23.4
30	13.7
60	2.7
90	6.6
120	12.9
150	6.0
180	0.0
210	6.0
240	12.9
270	6.6
300	2.7
330	13.7